A distorted molecule, calculated positions (Å) and forces (eV/Å, ±0.009). Atoms in the order of the SMILES, hydrogens last

**C[Si](C)(C)COC(=S)CC1CCC1**

Energy above the relaxed shape: 2.30 eV

33
positions, forces
C 2.59 0.22 -0.81 0.92 -2.33 3.15
Si 1.86 1.38 0.47 0.91 0.07 0.53
C 1.34 0.49 2.06 -0.13 2.23 -0.80
C 3.06 2.79 0.87 2.13 -2.77 -0.68
C 0.44 2.25 -0.34 0.58 -2.02 -4.57
O -0.58 1.20 -0.83 -0.58 1.36 2.39
C -1.71 1.05 -0.01 2.83 2.56 -0.41
S -1.94 1.89 1.44 -0.11 -1.31 -1.65
C -2.52 0.05 -0.67 -2.99 -0.33 0.35
C -2.14 -1.28 -0.11 -2.30 -2.72 0.25
C -2.90 -2.57 -0.73 4.18 1.82 -2.37
C -1.46 -3.35 -0.66 -5.01 1.94 6.23
C -0.91 -2.03 -0.48 5.49 2.91 -2.02
H 3.45 -0.40 -0.25 -1.39 1.50 -1.26
H 1.88 -0.59 -1.01 0.04 0.50 -0.51
H 2.98 0.72 -1.65 0.38 0.29 -1.13
H 2.17 0.05 2.53 0.99 -0.76 0.57
H 0.58 -0.20 1.83 -0.98 -1.23 -0.14
H 0.91 1.24 2.72 0.11 -0.15 -0.07
H 2.64 3.45 1.53 -1.01 1.70 1.47
H 4.02 2.39 1.37 -1.45 0.55 -0.85
H 3.33 3.28 -0.06 0.13 0.22 -0.07
H 0.78 2.73 -1.37 -0.62 -0.86 2.17
H -0.07 2.93 0.23 -1.31 1.90 1.41
H -2.46 0.05 -1.76 0.60 0.22 -0.10
H -3.62 0.29 -0.47 1.39 -0.58 0.06
H -2.29 -1.30 0.97 0.04 0.16 0.10
H -3.71 -2.96 -0.30 -2.88 -1.36 1.64
H -3.05 -2.33 -1.79 -0.36 -0.10 0.08
H -1.24 -3.97 -1.38 1.43 -3.00 -3.80
H -1.55 -3.86 0.34 0.48 -0.04 -1.03
H -0.01 -1.90 0.18 -0.82 -0.22 -0.45
H -0.51 -1.68 -1.51 -0.71 -0.16 1.50